Calculated enthalpies of isomers (gas phase, 298.15 K)

**C4H8N2Si (±0.7 kJ/mol)**

isomer	enthalpy above the lowest of these (kJ/mol)
N#CC[N@@]1C[C@@H]1[SiH3]	0.0
N#CC[N@@]1C[C@H]1[SiH3]	12.7

**C9H10O3 (±2 kJ/mol)**

isomer	enthalpy above the lowest of these (kJ/mol)
COCc1cccc(C(=O)O)c1	0.0
O=COCCOc1ccccc1	52.7
C=C[C@@H](Cc1ccco1)C(=O)O	74.1
C=CCc1ccc(OC(C)=O)o1	114.0
O=C(/C=C/c1ccco1)CCO	122.4

**C5H11N3O (±0.8 kJ/mol)**

isomer	enthalpy above the lowest of these (kJ/mol)
O/N=C/[C@@H]1CCNCN1	0.0
O/N=C\[C@@H]1CCNCN1	5.0

**C7H13NO4 (±2 kJ/mol)**

isomer	enthalpy above the lowest of these (kJ/mol)
CC(=O)OC(CCN)OC(C)=O	0.0
CO[C@@](O)(CCC(C)=O)C(N)=O	27.2
COC(=O)CC(N)CC(=O)OC	34.2
COC(=O)[C@@](N)(O)CCC(C)=O	44.4
CC(=O)OCC(=O)N(C)CCO	50.7
COCCN(C=O)CCC(=O)O	65.3
CO/C(CCCO)=N/CC(=O)O	87.6
CO[C@@H]1CC[C@H](OCC(=O)O)N1	101.0
COC(=O)COC(=O)CN(C)C	107.7
COCC/N=C(\CC(=O)O)OC	136.1
CC(=O)O[C@@H](CC(C)C)[N+](=O)[O-]	275.3
CC(=O)OCCCCC[N+](=O)[O-]	289.0

**C13H13F3O2 (±1.2 kJ/mol)**

isomer	enthalpy above the lowest of these (kJ/mol)
C=C[C@@H](OC/C=C/C(F)(F)F)Oc1ccccc1	0.0
C=C[C@@H](OC/C=C\C(F)(F)F)Oc1ccccc1	9.5

**C9H16O3S (±2 kJ/mol)**

isomer	enthalpy above the lowest of these (kJ/mol)
CC(C)(C)COC(=S)CCC(=O)O	0.0
CC[C@@H]1C[C@H](S(C)(=O)=O)CCC1=O	50.2
COC(=O)CC(=S)OCC(C)(C)C	53.3
CC(C)[C@@H]1CC[C@H](S(C)(=O)=O)C1=O	54.2
CS(=O)(=O)C[C@@H](CC=O)C1CCC1	169.1
CS(=O)(=O)[C@@H]1CCC[C@H](C2CC2)O1	174.7

**C8H12O4 (±0.9 kJ/mol)**

isomer	enthalpy above the lowest of these (kJ/mol)
COC[C@@H](C=O)/C=C/CC(=O)O	0.0
COC[C@@H](C=O)/C=C\CC(=O)O	2.9

**C10H10N8O5S (±1.4 kJ/mol)**

isomer	enthalpy above the lowest of these (kJ/mol)
COc1nc[nH]c1[C@@H](C)O[C@@H](Sc1nnon1)C(=O)c1nnon1	0.0
COc1nc[nH]c1[C@@H](C)O[C@H](Sc1nnon1)C(=O)c1nnon1	7.4